## Bonds broken and formed (calculated, gas phase, 298.15 K, bond dissociation enthalpies in kJ/mol, ±2 kJ/mol)

3-fluoropyridine (Fc1cccnc1) + water (O) → Oc1ncccc1F + hydrogen ([H][H]); broken C-H in 3-fluoropyridine (Fc1cccnc1) 452.4, O-H in water (O) 496.4; formed C-O in Oc1ncccc1F 472.8, H-H in hydrogen ([H][H]) 435.4; ΔH 948.8 - 908.2 = 40.6 kJ/mol

CC(C)c1cccc(C(=O)NCCl)c1 + hydrogen sulfide (S) → CC(C)c1cccc(S)c1 + O=CNCCl; broken C-C in CC(C)c1cccc(C(=O)NCCl)c1 428.5, S-H in hydrogen sulfide (S) 380.5; formed C-S in CC(C)c1cccc(S)c1 366.6, C-H in O=CNCCl 394.3; ΔH 809.0 - 760.9 = 48.1 kJ/mol